Computed conformers (isolated molecules, atoms numbered as in the SMILES, hydrogens last, machine-learned potential, ±0.1 kcal/mol)

**COc1ccc(C#CCC2CC2)cc1**

| conformer | shape | ΔE (kcal/mol) |
| --- | --- | --- |
| 1 | C1-O2-C3-C4 180°; C8-C9-C10-C11 -37° | 0.00 |
| 2 | C1-O2-C3-C4 0°; C8-C9-C10-C11 36° | 0.03 |
| 3 | C1-O2-C3-C4 1°; C8-C9-C10-C11 -154° | 0.44 |
| 4 | C1-O2-C3-C4 179°; C8-C9-C10-C11 -154° | 0.45 |

**COc1ccc(C#CCCC#N)cc1**

| conformer | shape | ΔE (kcal/mol) |
| --- | --- | --- |
| 1 | C1-O2-C3-C4 180°; C8-C9-C10-C11 180° | 0.00 |
| 2 | C1-O2-C3-C4 -180°; C8-C9-C10-C11 61° | 0.28 |
| 3 | C1-O2-C3-C4 -1°; C8-C9-C10-C11 62° | 0.41 |
| 4 | C1-O2-C3-C4 179°; C8-C9-C10-C11 -63° | 0.54 |

**COc1ccc(C#CCCC(C)=O)cc1**

| conformer | shape | ΔE (kcal/mol) |
| --- | --- | --- |
| 1 | C1-O2-C3-C4 -1°; C8-C9-C10-C11 180°; C9-C10-C11-C12 -180° | 0.00 |
| 2 | C1-O2-C3-C4 180°; C8-C9-C10-C11 -180°; C9-C10-C11-C12 -179° | 0.02 |
| 3 | C1-O2-C3-C4 0°; C8-C9-C10-C11 179°; C9-C10-C11-C12 178° | 0.07 |
| 4 | C1-O2-C3-C4 1°; C8-C9-C10-C11 -64°; C9-C10-C11-C12 110° | 0.54 |
| 5 | C1-O2-C3-C4 -179°; C8-C9-C10-C11 -66°; C9-C10-C11-C12 125° | 0.55 |

**COc1ccc(C#CC[Si](C)(C)C)cc1**

| conformer | shape | ΔE (kcal/mol) |
| --- | --- | --- |
| 1 | C1-O2-C3-C4 1°; C8-C9-Si10-C11 180° | 0.00 |
| 2 | C1-O2-C3-C4 -180°; C8-C9-Si10-C11 -178° | 0.01 |
| 3 | C1-O2-C3-C4 179°; C8-C9-Si10-C11 60° | 0.06 |

**COc1ccc(C#CCc2ccncc2)cc1**

| conformer | shape | ΔE (kcal/mol) |
| --- | --- | --- |
| 1 | C1-O2-C3-C4 180°; C8-C9-C10-C11 173° | 0.00 |
| 2 | C1-O2-C3-C4 0°; C8-C9-C10-C11 -2° | 0.09 |
| 3 | C1-O2-C3-C4 179°; C8-C9-C10-C11 -62° | 0.59 |
| 4 | C1-O2-C3-C4 0°; C8-C9-C10-C11 89° | 0.73 |
| 5 | C1-O2-C3-C4 179°; C8-C9-C10-C11 96° | 0.78 |

**COc1ccc(CC#CB(O)O)cc1**

| conformer | shape | ΔE (kcal/mol) |
| --- | --- | --- |
| 1 | C1-O2-C3-C4 179°; C5-C6-C7-C8 85°; C9-B10-O11-H22 -180°; C9-B10-O12-H23 0° | 0.00 |
| 2 | C1-O2-C3-C4 -179°; C5-C6-C7-C8 95°; C9-B10-O11-H22 0°; C9-B10-O12-H23 0° | 0.55 |
| 3 | C1-O2-C3-C4 -1°; C5-C6-C7-C8 90°; C9-B10-O11-H22 0°; C9-B10-O12-H23 0° | 0.65 |